Enthalpies of isomers (calculated, isolated molecules, 298.15 K):

C11H12BrF3OS (±0.3 kcal/mol)

| isomer | relative enthalpy (kcal/mol) |
| --- | --- |
| C[S@@](=O)[C@@H](Br)CCc1ccc(C(F)(F)F)cc1 | 0.0 |
| C[S@@](=O)[C@H](Br)CCc1ccc(C(F)(F)F)cc1 | 0.3 |

C12H13N5O2 (±0.3 kcal/mol)

| isomer | relative enthalpy (kcal/mol) |
| --- | --- |
| Nc1c(/C=N/O)cncc1NCOc1ccccn1 | 0.0 |
| Nc1c(/C=N\O)cncc1NCOc1ccccn1 | 4.8 |

C9H8F4 (±0.6 kcal/mol)

| isomer | relative enthalpy (kcal/mol) |
| --- | --- |
| Fc1cccc(CCC(F)(F)F)c1 | 0.0 |
| C[C@@H](F)c1ccc(C(F)(F)F)cc1 | 1.6 |
| FCCc1ccc(C(F)(F)F)cc1 | 4.5 |
| FCCc1cccc(C(F)(F)F)c1 | 4.6 |
| Cc1cc(C(F)F)cc(C(F)F)c1 | 9.3 |

C2H4N4S (±0.3 kcal/mol)

| isomer | relative enthalpy (kcal/mol) |
| --- | --- |
| CNc1nnsn1 | 0.0 |
| NCc1nnsn1 | 2.7 |
| NNc1cnsn1 | 6.7 |
| CSc1nnn[nH]1 | 14.2 |
| NCc1nnns1 | 14.2 |
| Cn1nnnc1S | 15.5 |
| NNc1csnn1 | 26.3 |
| NNc1cnns1 | 29.6 |

C15H13ClO (±0.7 kcal/mol)

| isomer | relative enthalpy (kcal/mol) |
| --- | --- |
| CC(=O)Cc1cccc(-c2ccc(Cl)cc2)c1 | 0.0 |
| O=C(CCc1ccccc1)c1ccc(Cl)cc1 | 3.2 |
| O=C(CCl)c1cccc(Cc2ccccc2)c1 | 5.7 |
| O[C@@H](/C=C/c1ccccc1)c1ccc(Cl)cc1 | 17.9 |
| C/C(=C/c1ccc(Cl)cc1)Oc1ccccc1 | 20.3 |
| C/C(=C\Oc1ccccc1)c1ccc(Cl)cc1 | 22.2 |
| ClCc1cccc(/C=C\Oc2ccccc2)c1 | 23.7 |
| Cc1ccc([C@@H]2O[C@H]2c2ccc(Cl)cc2)cc1 | 25.5 |
| Clc1ccc(CO/C=C\c2ccccc2)cc1 | 26.0 |
| Clc1ccc(Cc2cccc([C@@H]3CO3)c2)cc1 | 30.9 |
| Clc1ccc([C@@H]2C[C@H]2Oc2ccccc2)cc1 | 32.2 |
| Clc1ccc([C@@H](c2ccccc2)[C@H]2CO2)cc1 | 32.5 |

C8H10BrN3O4 (±0.3 kcal/mol)

| isomer | relative enthalpy (kcal/mol) |
| --- | --- |
| CO[C@@]1(/C=N/OC#N)CN[C@@H](C(=O)O)[C@@H]1Br | 0.0 |
| CO[C@@]1(/C=N/OC#N)CN[C@H](C(=O)O)[C@@H]1Br | 1.3 |
| CO[C@@]1(/C=N/OC#N)CN[C@@H](C(=O)O)[C@H]1Br | 2.3 |
| CO[C@@]1(/C=N/OC#N)CN[C@H](C(=O)O)[C@H]1Br | 3.1 |

C10H8N6O2S (±0.8 kcal/mol)

| isomer | relative enthalpy (kcal/mol) |
| --- | --- |
| NCc1cc(NC(=O)c2conn2)cc2nsnc12 | 0.0 |
| O=S(=O)(Nc1nnn[nH]1)c1cccc2ncccc12 | 0.9 |
| C#Cc1nnc(NCS)cc1C(=O)Nc1nnco1 | 45.6 |
| CS(=O)(=O)c1cnnn1/C=C/c1ccc(C#N)nn1 | 51.3 |

C12H11ClFN3O3 (±0.9 kcal/mol)

| isomer | relative enthalpy (kcal/mol) |
| --- | --- |
| Cc1cncc(N(C)[C@@H](F)C(=O)Oc2cc(Cl)no2)c1 | 0.0 |
| CC(=O)c1c(Cl)c([C@@H](C)CF)c2[nH]ncc2c1[N+](=O)[O-] | 20.5 |